Computed forces (±0.014 nN), one bond to hydrogen stretched or pressed. Atoms in the order of the SMILES, hydrogens last

molecule                        bond    relaxed length (pm)  length (pm)  force on H, away from its neighbour (nN)  energy above the relaxed shape (zJ)
CC(=O)CC[C@@H](C(=O)O)C(C)(C)C  C1–H14  109.0                130.7        -6.331                                    84
C#CCC(=O)N(C)CC(=C)C            C7–H15  109.1                130.9        -6.140                                    82